Computed conformers (isolated molecules, atoms numbered as in the SMILES, hydrogens last, ±0.004 eV)

CC(=O)OCNCF

conformer: shape | energy above the lowest (eV)
- 1: C1-C2-O4-C5 174°; C2-O4-C5-N6 -66°; O4-C5-N6-C7 -64°; C5-N6-C7-F8 71° | 0.000
- 2: C1-C2-O4-C5 -179°; C2-O4-C5-N6 70°; O4-C5-N6-C7 132°; C5-N6-C7-F8 66° | 0.081
- 3: C1-C2-O4-C5 179°; C2-O4-C5-N6 -71°; O4-C5-N6-C7 -74°; C5-N6-C7-F8 -99° | 0.113
- 4: C1-C2-O4-C5 180°; C2-O4-C5-N6 173°; O4-C5-N6-C7 -75°; C5-N6-C7-F8 71° | 0.116
- 5: C1-C2-O4-C5 179°; C2-O4-C5-N6 175°; O4-C5-N6-C7 86°; C5-N6-C7-F8 67° | 0.183

16
CC(=O)OCNCF conformer 1, 0.000 eV
C -1.526 -1.553 1.398
C -0.815 -0.265 1.126
O -1.311 0.835 1.182
O 0.464 -0.477 0.777
C 1.180 0.715 0.376
N 0.721 1.316 -0.827
C 0.836 0.584 -2.021
F -0.061 -0.497 -2.100
H -2.490 -1.350 1.849
H -0.924 -2.189 2.043
H -1.664 -2.072 0.451
H 2.202 0.368 0.249
H 1.117 1.439 1.183
H -0.173 1.768 -0.710
H 1.834 0.159 -2.104
H 0.610 1.220 -2.872

16
CC(=O)OCNCF conformer 2, 0.081 eV
C -2.386 1.356 1.084
C -1.030 1.162 0.479
O -0.058 1.838 0.710
O -1.012 0.113 -0.363
C 0.276 -0.132 -0.955
N 1.210 -0.630 0.002
C 1.968 -1.751 -0.357
F 2.866 -1.494 -1.413
H -2.573 0.551 1.794
H -3.153 1.305 0.316
H -2.419 2.309 1.598
H 0.606 0.793 -1.423
H 0.089 -0.888 -1.712
H 1.726 0.098 0.469
H 2.574 -2.081 0.481
H 1.319 -2.550 -0.710

16
CC(=O)OCNCF conformer 3, 0.113 eV
C 0.013 0.652 -2.647
C 0.238 0.892 -1.185
O 1.209 1.429 -0.710
O -0.777 0.416 -0.444
C -0.602 0.602 0.992
N 0.390 -0.219 1.563
C 0.144 -1.591 1.747
F -0.243 -1.865 3.062
H 0.751 1.201 -3.220
H -0.994 0.951 -2.928
H 0.111 -0.414 -2.850
H -0.367 1.647 1.162
H -1.577 0.355 1.399
H 1.336 0.061 1.379
H -0.674 -1.943 1.119
H 1.043 -2.174 1.563

16
CC(=O)OCNCF conformer 4, 0.116 eV
C -0.911 1.386 -2.236
C -0.592 1.408 -0.771
O -0.950 2.252 0.012
O 0.161 0.352 -0.422
C 0.517 0.304 0.982
N 1.161 -0.919 1.291
C 0.376 -2.083 1.388
F -0.121 -2.536 0.160
H -1.384 0.441 -2.496
H 0.011 1.461 -2.808
H -1.565 2.217 -2.474
H -0.390 0.406 1.573
H 1.175 1.144 1.188
H 2.032 -1.054 0.803
H 0.969 -2.898 1.795
H -0.491 -1.882 2.015

C(=C/C1CC1)/c1nc2ccnnc2[nH]1

- 1: C1-C2-C3-C4 -145°; C2-C1-C6-N7 -1° | 0.000
- 2: C1-C2-C3-C4 172°; C2-C1-C6-N7 166° | 0.059
- 3: C1-C2-C3-C4 38°; C2-C1-C6-N7 -2° | 0.195

C(=C\C1CC1)/c1nc2ccnnc2[nH]1

- 1: C1-C2-C3-C4 10°; C2-C1-C6-N7 2° | 0.000
- 2: C1-C2-C3-C4 15°; C2-C1-C6-N7 -177° | 0.002

C=C(C)[C@@H]1NC(=O)[C@@H]1c1cccs1

- 1: C1-C2-C4-N5 2°; C6-C8-C9-C10 -31° | 0.000
- 2: C1-C2-C4-N5 -141°; C6-C8-C9-C10 16° | 0.015
- 3: C1-C2-C4-N5 -2°; C6-C8-C9-C10 139° | 0.021
- 4: C1-C2-C4-N5 -143°; C6-C8-C9-C10 -164° | 0.055

C=C(C)[C@@H]1NC(=O)[C@H]1c1cccs1

- 1: C1-C2-C4-N5 2°; C6-C8-C9-C10 -1° | 0.000
- 2: C1-C2-C4-N5 -141°; C6-C8-C9-C10 -6° | 0.019
- 3: C1-C2-C4-N5 -139°; C6-C8-C9-C10 154° | 0.077

CC/C=C(/O)CBr

- 1: C1-C2-C3-C4 -110°; C3-C4-O5-H14 150°; C3-C4-C6-Br7 -123° | 0.000
- 2: C1-C2-C3-C4 114°; C3-C4-O5-H14 6°; C3-C4-C6-Br7 -94° | 0.005
- 3: C1-C2-C3-C4 -112°; C3-C4-O5-H14 6°; C3-C4-C6-Br7 -101° | 0.009

16
CC/C=C(/O)CBr conformer 1, 0.000 eV
C 1.369 -1.843 -0.435
C 1.282 -0.439 0.162
C -0.014 -0.209 0.873
C -1.018 0.583 0.487
O -2.175 0.602 1.223
C -1.045 1.403 -0.748
Br -1.342 3.296 -0.303
H 2.340 -2.011 -0.900
H 1.228 -2.600 0.336
H 0.597 -1.990 -1.188
H 1.439 0.301 -0.622
H 2.097 -0.304 0.875
H -0.182 -0.776 1.782
H -2.570 1.478 1.144
H -0.119 1.370 -1.304
H -1.886 1.141 -1.384

16
CC/C=C(/O)CBr conformer 2, 0.005 eV
C 1.966 0.827 0.624
C 0.466 0.787 0.912
C -0.332 0.726 -0.353
C -1.088 -0.299 -0.761
O -1.725 -0.343 -1.972
C -1.361 -1.533 0.012
Br -0.099 -2.955 -0.462
H 2.217 1.683 -0.001
H 2.276 -0.075 0.099
H 2.540 0.904 1.547
H 0.184 1.677 1.478
H 0.245 -0.071 1.546
H -0.230 1.573 -1.027
H -1.459 0.420 -2.491
H -2.342 -1.926 -0.230
H -1.257 -1.393 1.079

16
CC/C=C(/O)CBr conformer 3, 0.009 eV
C -0.252 -2.201 0.506
C -0.035 -0.775 1.007
C -0.781 0.234 0.190
C -0.240 1.162 -0.606
O -0.971 2.084 -1.306
C 1.207 1.337 -0.870
Br 1.948 2.805 0.192
H 0.246 -2.924 1.150
H -1.314 -2.445 0.483
H 0.136 -2.316 -0.505
H 1.029 -0.543 1.027
H -0.376 -0.705 2.043
H -1.865 0.199 0.255
H -1.893 2.008 -1.050
H 1.787 0.461 -0.613
H 1.375 1.619 -1.903